Isomers, calculated (gas phase, 298.15 K, ±1.1 kJ/mol)

C11H21NO

isomer	enthalpy above the lowest of these (kJ/mol)
CN(C)C/C=C\C(=O)CC(C)(C)C	6.5
CN(C)C/C=C/C(=O)CC(C)(C)C	0.0

C6H16ClNSi

isomer	enthalpy above the lowest of these (kJ/mol)
C[Si](C)(C)[C@H](CN)CCl	30.6
C[Si](C)(C)C[C@H](Cl)CN	15.4
C[Si](C)(C)CC[C@H](N)Cl	0.0

C17H35N2OP

isomer	enthalpy above the lowest of these (kJ/mol)
CO[C@H]1NC[C@H](C(C)C)[C@H]1[C@@H](C)[C@H]1CC[C@H](P(C)C)NC1	4.1
CO[C@H]1NC[C@H](C(C)C)[C@H]1[C@H](C)[C@@H]1CC[C@@H](P(C)C)NC1	3.6
CO[C@H]1NC[C@H](C(C)C)[C@H]1[C@H](C)[C@H]1CC[C@H](P(C)C)NC1	0.0

C8H13NO4

isomer	enthalpy above the lowest of these (kJ/mol)
CN(C)COC(=O)/C=C/CC(=O)O	0.2
CN(C)COC(=O)/C=C\CC(=O)O	0.0

C10H15N2OP

isomer	enthalpy above the lowest of these (kJ/mol)
C[P@](CCCO)[C@@H]1Cc2cnncc21	0.4
C[P@](CCCO)[C@H]1Cc2cnncc21	0.0

C14H24N2O2S

isomer	enthalpy above the lowest of these (kJ/mol)
O=C(N[C@H]1CCS[C@@H]2CCCC[C@@H]21)N1CCCOC1	24.1
O=C(N[C@H]1CCS[C@H]2CCCC[C@@H]12)N1CCCOC1	17.7
O=C(N[C@H]1CCS[C@@H]2CCCC[C@H]21)N1CCCOC1	14.7
O=C(N[C@H]1CCS[C@H]2CCCC[C@H]12)N1CCCOC1	0.0